A distorted molecule, calculated positions (Å) and forces (meV/Å, ±9). Atoms in the order of the SMILES, hydrogens last

## C=CO[C@H](/C=C/C1CC1)CCl

Energy above the relaxed shape: 533 meV

atom x y z Fx Fy Fz
C1 0.853 -1.584 -2.117 82 -1965 2106
C2 0.823 -2.487 -1.074 634 1834 -2419
O3 0.034 -2.467 -0.006 -389 -866 1022
C4 -0.942 -1.480 0.115 -242 2634 -911
C5 -0.303 -0.130 0.546 -1135 -622 -380
C6 -0.603 1.058 -0.020 404 -1949 117
C7 0.013 2.301 0.372 -947 1770 349
C8 1.259 2.411 1.160 688 -1279 374
C9 1.256 2.785 -0.260 2465 39 -3256
C10 -1.962 -1.971 1.100 1181 -435 2493
Cl11 -3.367 -0.917 1.265 -9 -10 -245
H12 0.236 -0.720 -2.123 -311 466 -215
H13 1.570 -1.775 -2.885 163 80 -331
H14 1.529 -3.298 -1.032 -48 -200 15
H15 -1.481 -1.299 -0.841 417 -269 234
H16 0.313 -0.232 1.439 72 268 -248
H17 -1.264 1.103 -0.883 -18 -133 129
H18 -0.685 3.111 0.532 -224 20 116
H19 1.400 3.182 1.866 -168 630 723
H20 1.745 1.476 1.406 50 132 66
H21 1.792 2.084 -1.000 -986 945 1353
H22 1.448 3.841 -0.578 -676 -991 581
H23 -2.262 -2.975 0.859 -391 -266 -305
H24 -1.484 -2.040 2.138 -614 168 -1366

Bond to hydrogen, length, relaxed length, force on H away from its neighbour:
C1–H12 1.062 1.077 561
C1–H13 1.068 1.079 333
C2–H14 1.076 1.080 120
C4–H15 1.112 1.093 -447
C5–H16 1.090 1.085 -188
C6–H17 1.088 1.087 -97
C7–H18 1.081 1.083 177
C8–H19 1.055 1.080 922
C8–H20 1.082 1.078 -77
C9–H21 1.152 1.080 -1903
C9–H22 1.119 1.080 -1216
C10–H23 1.075 1.085 426
C10–H24 1.145 1.086 -1505